Calculated effects of one substituent (gas phase, 298.15 K, ±0.5 kcal/mol)

Bond dissociation enthalpy

substituent	molecule	product	bond dissociation enthalpy (kcal/mol)
bromo	CC(N)CBr	[CH2]C(N)CBr + [H]	102.5
hydroxy	CC(N)CO	[CH2]C(N)CO + [H]	101.8
methoxycarbonyl	COC(=O)CC(C)N	[CH2]C(N)CC(=O)OC + [H]	102.4
formyl	CC(N)CC=O	[CH2]C(N)CC=O + [H]	102.3
acetamido	CC(=O)NCC(C)N	[CH2]C(N)CNC(C)=O + [H]	102.1
cyclopropyl	CC(N)CC1CC1	[CH2]C(N)CC1CC1 + [H]	102.5
methyl	CCC(C)N	[CH2]C(N)CC + [H]	102.0
H	CC(C)N	[CH2]C(C)N + [H]	102.3

Deprotonation enthalpy

substituent	molecule	product	deprotonation enthalpy (kcal/mol)
acetyl	CC(=O)c1nc2ccc(Cl)cc2[nH]1	CC(=O)c1nc2ccc(Cl)cc2[n-]1	332.4
methyl	Cc1nc2ccc(Cl)cc2[nH]1	Cc1nc2ccc(Cl)cc2[n-]1	336.4
hydroxymethyl	OCc1nc2ccc(Cl)cc2[nH]1	OCc1nc2ccc(Cl)cc2[n-]1	329.0
formyl	O=Cc1nc2ccc(Cl)cc2[nH]1	O=Cc1nc2ccc(Cl)cc2[n-]1	329.3
chloro	Clc1ccc2nc(Cl)[nH]c2c1	Clc1ccc2nc(Cl)[n-]c2c1	326.3
amino	Nc1nc2ccc(Cl)cc2[nH]1	Nc1nc2ccc(Cl)cc2[n-]1	334.3
cyclopropyl	Clc1ccc2nc(C3CC3)[nH]c2c1	Clc1ccc2nc(C3CC3)[n-]c2c1	335.2
benzyl	Clc1ccc2nc(Cc3ccccc3)[nH]c2c1	Clc1ccc2nc(Cc3ccccc3)[n-]c2c1	334.1